**Computed enthalpies of isomers (isolated molecules, 298.15 K)**

C14H25N2O3P (±1.3 kJ/mol)

{"isomer": "CC(=O)[C@@]12CC[C@@H](P(C)C)[C@@H]([N+](=O)[O-])[C@H]1CCCCN2", "delta_h_relative_to_the_lowest_isomer_listed_kj_per_mol": 29.4}
{"isomer": "CC(=O)[C@@]12CC[C@@H](P(C)C)[C@@H]([N+](=O)[O-])[C@@H]1CCCCN2", "delta_h_relative_to_the_lowest_isomer_listed_kj_per_mol": 10.0}
{"isomer": "CC(=O)[C@@]12CC[C@@H](P(C)C)[C@H]([N+](=O)[O-])[C@@H]1CCCCN2", "delta_h_relative_to_the_lowest_isomer_listed_kj_per_mol": 8.0}
{"isomer": "CC(=O)[C@@]12CC[C@@H](P(C)C)[C@H]([N+](=O)[O-])[C@H]1CCCCN2", "delta_h_relative_to_the_lowest_isomer_listed_kj_per_mol": 0.0}

C4H9NOS (±0.7 kJ/mol)

{"isomer": "OCC[C@@H]1N[C@@H]1S", "delta_h_relative_to_the_lowest_isomer_listed_kj_per_mol": 12.2}
{"isomer": "OCC[C@@H]1N[C@H]1S", "delta_h_relative_to_the_lowest_isomer_listed_kj_per_mol": 0.0}

C11H11BN2O6S (±1.3 kJ/mol)

{"isomer": "C#C[C@@H]1CCC[C@@H]1C(=O)Oc1nc(B(O)OC(=O)O)ns1", "delta_h_relative_to_the_lowest_isomer_listed_kj_per_mol": 1.4}
{"isomer": "C#C[C@@H]1CCC[C@H]1C(=O)Oc1nc(B(O)OC(=O)O)ns1", "delta_h_relative_to_the_lowest_isomer_listed_kj_per_mol": 0.0}

C8H14N2 (±1.9 kJ/mol)

{"isomer": "CC(C)(C)[C@@H]1C[N@@]1CC#N", "delta_h_relative_to_the_lowest_isomer_listed_kj_per_mol": 29.1}
{"isomer": "CC(C)(C)[C@@H]1N[C@H]1CC#N", "delta_h_relative_to_the_lowest_isomer_listed_kj_per_mol": 0.0}

C12H15NO3 (±3 kJ/mol)

{"isomer": "COC/C=N/C(=O)Cc1ccc(OC)cc1", "delta_h_relative_to_the_lowest_isomer_listed_kj_per_mol": 266.9}
{"isomer": "COCCC(=O)/N=C/c1ccc(OC)cc1", "delta_h_relative_to_the_lowest_isomer_listed_kj_per_mol": 244.3}
{"isomer": "CC(=O)OCC(=O)N(C)Cc1ccccc1", "delta_h_relative_to_the_lowest_isomer_listed_kj_per_mol": 87.3}
{"isomer": "CC(=O)OCNC(=O)CCc1ccccc1", "delta_h_relative_to_the_lowest_isomer_listed_kj_per_mol": 28.9}
{"isomer": "Cc1ccc(CC(=O)NCCC(=O)O)cc1", "delta_h_relative_to_the_lowest_isomer_listed_kj_per_mol": 0.0}

C13H24N2O5S (±4 kJ/mol)

{"isomer": "CS(=O)(=O)[C@@H]1[C@@H](NO)[C@@H]2CCCC[C@@H]2CC[C@@H](O)N1C=O", "delta_h_relative_to_the_lowest_isomer_listed_kj_per_mol": 41.3}
{"isomer": "C=CCOC(=O)N1C[C@@H](N(C)CS(C)(=O)=O)C[C@@H]1CCO", "delta_h_relative_to_the_lowest_isomer_listed_kj_per_mol": 0.0}